Bond dissociation enthalpies of ONc1ccc[nH]1 (calculated, gas phase, 298.15 K, machine-learned potential, ±1.8 kJ/mol)

| bond | radicals formed | bond dissociation enthalpy (kJ/mol) |
| --- | --- | --- |
| N-O | [OH] + [NH]c1ccc[nH]1 | 161 |
| N-H | O[N]c1ccc[nH]1 + [H] | 285 |
| O-H | [O]Nc1ccc[nH]1 + [H] | 293 |
| N-H | ONC1=CC=C[N]1 + [H] | 339 |
| C-N | [NH]O + [c]1ccc[nH]1 | 377 |
| C-H | ONc1c[c]c[nH]1 + [H] | 499 |
| C-H | ONc1cc[c][nH]1 + [H] | 501 |
| C-H | ONc1[c]cc[nH]1 + [H] | 501 |